Giraffe cut from silicon carbide, C30H74Si31, heated, 1.5 ps at each temperature, computed

| temperature (K) | bonds left from before heating | pieces | outcome |
| --- | --- | --- | --- |
| 300 | 100% | 1 | holds its shape |
| 700 | 100% | 1 | holds its shape |
| 1100 | 100% | 1 | holds its shape |
| 1600 | 100% | 1 | holds its shape |
| 2200 | 100% | 1 | holds its shape |


Skateboard cut from zinc sulfide, Zn10S10

Root-mean-square spreads of the atoms along three axes (Å): as cut 4.4 × 1.6 × 1.4, relaxed 2.4 × 2.0 × 1.7

Energy released: 16.0 eV, ±2%

As cut (Å):
S (-6.73, -4.03, -1.36); S (-6.72, -1.30, 1.34); S (-6.73, 6.74, -1.34); Zn (-5.38, -5.37, 0.01); Zn (-5.39, -2.70, -2.69); Zn (-5.38, 0.03, -0.01); Zn (-5.37, 5.40, -0.00); S (-4.04, -6.74, -1.34); S (-4.07, -4.03, 1.37); S (-4.03, -1.36, -1.36); S (-4.03, 1.31, 1.33); S (-4.03, 4.03, -1.36); S (-4.01, 6.74, 1.35); Zn (-2.69, -5.39, -2.69); Zn (-2.68, -2.66, -0.02); Zn (-2.73, -0.00, 2.70); Zn (-2.71, 2.70, -0.03); Zn (-2.71, 5.38, -2.69); Zn (-2.66, 8.05, 0.00); S (-1.33, -1.38, 1.33)

Relaxed (Å):
S (-7.36, -3.47, -0.57); S (-8.11, -0.07, 1.92); S (-3.03, 2.81, -4.59); Zn (-5.83, -2.44, -1.62); Zn (-7.67, -1.77, 0.73); Zn (-6.09, 0.70, 1.79); Zn (-3.66, 3.00, -2.53); S (-4.33, -1.41, -2.84); S (-1.08, -2.87, -0.48); S (-4.27, -0.84, 0.96); S (-4.83, 2.48, 2.46); S (-5.53, 2.08, -1.46); S (-2.51, 3.85, -0.67); Zn (-2.64, -2.33, -1.80); Zn (-1.79, -1.14, 0.68); Zn (-3.21, 0.98, 2.12); Zn (-4.46, 3.08, 0.29); Zn (-4.17, 0.28, -1.14); Zn (-1.83, 1.72, -0.34); S (-1.03, 0.78, 1.62)


Starfish cut from gallium nitride, Ga10N10, heated, 1.5 ps at each temperature

{"temperature (K)": "300", "bonds left from before heating": "100%", "pieces": "1", "outcome": "bends but holds"}
{"temperature (K)": "700", "bonds left from before heating": "100%", "pieces": "1", "outcome": "bends but holds"}
{"temperature (K)": "1100", "bonds left from before heating": "100%", "pieces": "1", "outcome": "bends but holds"}
{"temperature (K)": "1600", "bonds left from before heating": "96%", "pieces": "2", "outcome": "loses a piece"}
{"temperature (K)": "2200", "bonds left from before heating": "80%", "pieces": "2", "outcome": "loses a piece"}

Pieces at the end of 1600 K: Ga10N9 and N